Conformers, computed (isolated molecules, atoms numbered as in the SMILES, hydrogens last, ±0.1 kcal/mol)

CC(=O)[C@H](C)c1nc(C)[nH]c1O[C@H](P(C)C)[Si](C)(C)C:

{"conformer": "1", "shape": "C1-C2-C4-C5 -159°; C2-C4-C6-N7 -93°; N10-C11-O12-C13 120°; C11-O12-C13-P14 -70°; O12-C13-P14-C15 -36°", "relative_energy_kcal_per_mol": 0.00}
{"conformer": "2", "shape": "C1-C2-C4-C5 -169°; C2-C4-C6-N7 -149°; N10-C11-O12-C13 -114°; C11-O12-C13-P14 -178°; O12-C13-P14-C15 146°", "relative_energy_kcal_per_mol": 1.51}
{"conformer": "3", "shape": "C1-C2-C4-C5 173°; C2-C4-C6-N7 52°; N10-C11-O12-C13 -112°; C11-O12-C13-P14 -155°; O12-C13-P14-C15 49°", "relative_energy_kcal_per_mol": 1.86}
{"conformer": "4", "shape": "C1-C2-C4-C5 81°; C2-C4-C6-N7 82°; N10-C11-O12-C13 125°; C11-O12-C13-P14 -88°; O12-C13-P14-C15 65°", "relative_energy_kcal_per_mol": 1.97}
{"conformer": "5", "shape": "C1-C2-C4-C5 171°; C2-C4-C6-N7 54°; N10-C11-O12-C13 -125°; C11-O12-C13-P14 -146°; O12-C13-P14-C15 57°", "relative_energy_kcal_per_mol": 1.99}

CP(C)[C@H](CN)CS:

{"conformer": "1", "shape": "C1-P2-C4-C5 -65°; P2-C4-C5-N6 -63°; C4-C5-N6-H18 67°; P2-C4-C7-S8 -166°; C4-C7-S8-H22 -173°", "relative_energy_kcal_per_mol": 0.00}
{"conformer": "2", "shape": "C1-P2-C4-C5 -173°; P2-C4-C5-N6 63°; C4-C5-N6-H18 65°; P2-C4-C7-S8 -163°; C4-C7-S8-H22 -76°", "relative_energy_kcal_per_mol": 0.12}
{"conformer": "3", "shape": "C1-P2-C4-C5 -72°; P2-C4-C5-N6 -175°; C4-C5-N6-H18 81°; P2-C4-C7-S8 62°; C4-C7-S8-H22 168°", "relative_energy_kcal_per_mol": 0.25}
{"conformer": "4", "shape": "C1-P2-C4-C5 -174°; P2-C4-C5-N6 173°; C4-C5-N6-H18 176°; P2-C4-C7-S8 -147°; C4-C7-S8-H22 -65°", "relative_energy_kcal_per_mol": 0.38}
{"conformer": "5", "shape": "C1-P2-C4-C5 -67°; P2-C4-C5-N6 87°; C4-C5-N6-H18 -175°; P2-C4-C7-S8 -169°; C4-C7-S8-H22 69°", "relative_energy_kcal_per_mol": 0.55}

O=C(O[C@H]1NCC[C@H]1CCO)c1ccc2cnccc2c1:

{"conformer": "1", "shape": "O1-C2-O3-C4 -2°; C2-O3-C4-N5 73°; C7-C8-C9-C10 -170°; C8-C9-C10-O11 -65°; C9-C10-O11-H33 -180°", "relative_energy_kcal_per_mol": 0.00}
{"conformer": "2", "shape": "O1-C2-O3-C4 -3°; C2-O3-C4-N5 75°; C7-C8-C9-C10 -171°; C8-C9-C10-O11 -65°; C9-C10-O11-H33 -179°", "relative_energy_kcal_per_mol": 0.14}
{"conformer": "3", "shape": "O1-C2-O3-C4 5°; C2-O3-C4-N5 73°; C7-C8-C9-C10 -179°; C8-C9-C10-O11 59°; C9-C10-O11-H33 180°", "relative_energy_kcal_per_mol": 0.27}
{"conformer": "4", "shape": "O1-C2-O3-C4 -1°; C2-O3-C4-N5 82°; C7-C8-C9-C10 -168°; C8-C9-C10-O11 -62°; C9-C10-O11-H33 180°", "relative_energy_kcal_per_mol": 1.67}
{"conformer": "5", "shape": "O1-C2-O3-C4 3°; C2-O3-C4-N5 147°; C7-C8-C9-C10 -63°; C8-C9-C10-O11 -64°; C9-C10-O11-H33 71°", "relative_energy_kcal_per_mol": 2.18}

O=C(O[C@H]1NCC[C@@H]1CCO)c1ccc2cnccc2c1:

{"conformer": "1", "shape": "O1-C2-O3-C4 1°; C2-O3-C4-N5 167°; C7-C8-C9-C10 -54°; C8-C9-C10-O11 -67°; C9-C10-O11-H33 70°; hydrogen bond O11-H···N5 1.98 Å", "relative_energy_kcal_per_mol": 0.00}
{"conformer": "2", "shape": "O1-C2-O3-C4 1°; C2-O3-C4-N5 167°; C7-C8-C9-C10 -76°; C8-C9-C10-O11 55°; C9-C10-O11-H33 -75°; hydrogen bond O11-H···N5 2.07 Å", "relative_energy_kcal_per_mol": 0.81}
{"conformer": "3", "shape": "O1-C2-O3-C4 1°; C2-O3-C4-N5 169°; C7-C8-C9-C10 65°; C8-C9-C10-O11 -179°; C9-C10-O11-H33 -59°", "relative_energy_kcal_per_mol": 2.03}
{"conformer": "4", "shape": "O1-C2-O3-C4 1°; C2-O3-C4-N5 169°; C7-C8-C9-C10 75°; C8-C9-C10-O11 -61°; C9-C10-O11-H33 -66°", "relative_energy_kcal_per_mol": 2.59}
{"conformer": "5", "shape": "O1-C2-O3-C4 1°; C2-O3-C4-N5 169°; C7-C8-C9-C10 65°; C8-C9-C10-O11 179°; C9-C10-O11-H33 59°", "relative_energy_kcal_per_mol": 2.62}